**Electron affinities of radicals (calculated, isolated molecules, 298.15 K, ±0.5 kcal/mol)**

radical: anion, electron affinity (kcal/mol)
- [O]CCc1nnc(Cl)o1: [O-]CCc1nnc(Cl)o1, 56.9
- [C]#CC1COC(O)C1: [C-]#CC1COC(O)C1, 78.5
- C#CC1COC([O])C1: C#CC1COC([O-])C1, 58.7